Relaxed molecules, calculated positions (Å). Atoms in no particular order

{"atoms": ["O", "H", "H", "C", "P", "H", "C", "H", "C", "C", "H", "Cl", "H", "H", "H", "C", "C", "H", "H", "C", "C", "H", "C", "C", "H"],
 "positions": [[0.43, 1.31, 0.32], [1.6, -0.26, -0.49], [-3.68, -2.23, -1.86], [-2.86, -1.54, -1.91], [2.07, -0.35, 1.95], [3.98, 0.76, 0.94], [-0.75, 0.27, -2.09], [0.16, -0.23, 3.46], [-0.36, 0.12, 0.38], [-1.1, -0.25, -0.85], [1.58, 0.58, 4.11], [-3.33, -1.48, -4.57], [-2.46, -1.55, 0.19], [2.85, 1.96, 1.61], [-0.9, 0.0, 1.31], [0.99, 0.43, 3.21], [3.32, 0.99, 1.78], [0.06, 0.99, -2.14], [3.92, 1.03, 2.68], [-1.43, -0.1, -3.24], [1.11, 0.04, 0.43], [-1.16, 0.3, -4.2], [-2.17, -1.15, -0.77], [-2.48, -1.01, -3.14], [0.61, 1.4, 2.88]]}

Bonds of each atom but hydrogen, with their lengths:
O1: C9 1.43, C21 1.44
C4: H3 1.07, C23 1.39, C24 1.39
P5: C16 1.83, C17 1.84, C21 1.84
C7: C10 1.39, H18 1.08, C20 1.39
C9: O1 1.43, C10 1.48, H15 1.08, C21 1.47
C10: C7 1.39, C9 1.48, C23 1.40
Cl12: C24 1.73
C16: P5 1.83, H8 1.09, H11 1.09, H25 1.09
C17: P5 1.84, H6 1.09, H14 1.09, H19 1.08
C20: C7 1.39, H22 1.07, C24 1.39
C21: O1 1.44, H2 1.08, P5 1.84, C9 1.47
C23: C4 1.39, C10 1.40, H13 1.08
C24: C4 1.39, Cl12 1.73, C20 1.39

Aromatic bonds: C4:C23, C4:C24, C7:C10, C7:C20, C10:C23, C20:C24

SMILES: CP(C)[C@@H]1O[C@H]1c1ccc(Cl)cc1

Atoms in the order of the SMILES: C16, P5, C17, C21, O1, C9, C10, C23, C4, C24, Cl12, C20, C7


{"atoms": ["C", "H", "C", "F", "O", "H", "H", "H", "F", "C", "C", "H", "F"],
 "positions": [[2.28, 0.6, 0.14], [2.69, 1.44, -0.41], [-2.3, -0.73, -0.22], [-2.07, -1.94, 0.28], [-1.44, 0.19, 0.24], [0.1, -0.94, -0.61], [2.46, -0.31, -0.44], [0.5, 1.65, 0.98], [-3.52, -0.36, 0.13], [0.82, 0.79, 0.4], [-0.1, -0.05, -0.03], [2.83, 0.51, 1.08], [-2.25, -0.85, -1.55]]}

Bonds of each atom but hydrogen, with their lengths:
C1: H2 1.08, H7 1.09, C10 1.50, H12 1.09
C3: F4 1.33, O5 1.34, F9 1.32, F13 1.34
F4: C3 1.33
O5: C3 1.34, C11 1.39
F9: C3 1.32
C10: C1 1.50, H8 1.09, C11 1.32
C11: O5 1.39, H6 1.08, C10 1.32
F13: C3 1.34

Double bond: C10=C11

SMILES: C/C=C/OC(F)(F)F

Atoms in the order of the SMILES: C1, C10, C11, O5, C3, F9, F4, F13


{"atoms": ["N", "H", "H", "H", "O", "H", "O", "C", "O", "C", "C", "B", "O", "H", "C", "H", "S", "C", "H", "H"],
 "positions": [[-1.59, 1.38, 0.86], [-1.53, -0.6, 4.78], [-2.59, -0.61, 2.56], [0.14, 0.59, 1.72], [2.39, 0.7, -2.58], [0.9, 0.45, -0.53], [1.86, -0.98, -4.22], [0.63, -1.0, -2.05], [-0.88, 2.28, 0.42], [-1.58, -0.26, 2.71], [0.38, -0.44, -0.86], [1.69, -0.39, -3.01], [-2.8, 1.34, 0.82], [0.07, -1.88, -2.35], [-0.86, 0.21, 1.49], [3.01, 1.06, -3.21], [-0.76, -1.13, 0.28], [-1.01, -0.25, 3.91], [2.52, -0.59, -4.79], [0.01, 0.1, 4.05]]}

Bonds of each atom but hydrogen, with their lengths:
N1: O9 1.23, O13 1.21, C15 1.52
O5: B12 1.36, H16 0.95
O7: B12 1.36, H19 0.96
C8: C11 1.34, B12 1.55, H14 1.09
O9: N1 1.23
C10: H3 1.08, C15 1.49, C18 1.33
C11: H6 1.08, C8 1.34, S17 1.75
B12: O5 1.36, O7 1.36, C8 1.55
O13: N1 1.21
C15: N1 1.52, H4 1.09, C10 1.49, S17 1.81
S17: C11 1.75, C15 1.81
C18: H2 1.07, C10 1.33, H20 1.09

Double bonds: N1=O13, C8=C11, C10=C18

SMILES: C=C[C@@H](S/C=C/B(O)O)[N+](=O)[O-]

Atoms in the order of the SMILES: C18, C10, C15, S17, C11, C8, B12, O7, O5, N1, O13, O9


{"atoms": ["H", "H", "C", "O", "C", "C", "H", "C", "F", "H", "H", "H", "H", "C", "H", "H", "C"],
 "positions": [[-0.91, 1.23, -2.11], [1.37, -0.94, 0.53], [1.43, 0.41, 2.27], [0.85, 1.04, -0.02], [-0.35, 0.4, 0.42], [-1.34, 0.25, -1.95], [0.68, -0.65, -1.9], [0.95, -0.03, 0.93], [1.14, -0.58, 3.2], [-0.96, 1.03, 1.07], [-2.29, 0.07, -2.44], [-1.89, -0.99, -0.21], [0.93, 1.32, 2.58], [-0.37, -0.89, -1.82], [2.51, 0.56, 2.27], [-0.66, -1.85, -2.2], [-1.1, -0.38, -0.61]]}

Bonds of each atom but hydrogen, with their lengths:
C3: C8 1.49, F9 1.39, H13 1.08, H15 1.09
O4: C5 1.43, C8 1.43
C5: O4 1.43, C8 1.46, H10 1.09, C17 1.49
C6: H1 1.08, H11 1.08, C14 1.50, C17 1.50
C8: H2 1.08, C3 1.49, O4 1.43, C5 1.46
F9: C3 1.39
C14: C6 1.50, H7 1.08, H16 1.07, C17 1.50
C17: C5 1.49, C6 1.50, H12 1.08, C14 1.50

SMILES: FC[C@@H]1O[C@H]1C1CC1

Atoms in the order of the SMILES: F9, C3, C8, O4, C5, C17, C6, C14


{"atoms": ["O", "H", "C", "H", "O", "H", "H", "C", "C", "C", "C", "N", "H", "H", "O", "N", "C", "C", "H", "C", "H", "C", "C", "H", "H"],
 "positions": [[-0.73, 1.5, 3.09], [-1.95, -3.25, -2.65], [0.19, 1.2, 0.88], [1.44, 1.84, 2.3], [-2.12, 1.11, 1.37], [-0.8, -2.32, 1.38], [3.29, 2.42, 0.98], [-0.78, -1.46, -2.38], [-0.15, -0.96, -0.13], [2.3, 2.19, -0.85], [-1.45, -2.92, -0.59], [2.1, 2.46, -1.95], [2.86, 0.76, 0.54], [-0.76, -1.22, -3.43], [0.53, -0.2, 0.81], [1.29, 1.98, 1.32], [-0.12, -0.64, -1.48], [-0.92, 1.31, 1.92], [-2.77, 1.13, 2.09], [2.51, 1.79, 0.55], [-1.96, -3.81, -0.24], [-0.8, -2.09, 0.33], [-1.44, -2.61, -1.94], [-0.16, 1.53, -0.1], [0.41, 0.24, -1.83]]}

Bonds of each atom but hydrogen, with their lengths:
O1: C18 1.20
C3: O15 1.44, N16 1.42, C18 1.53, H24 1.09
O5: C18 1.34, H19 0.97
C8: H14 1.08, C17 1.38, C23 1.40
C9: O15 1.39, C17 1.39, C22 1.38
C10: N12 1.15, C20 1.47
C11: H21 1.08, C22 1.40, C23 1.39
N12: C10 1.15
O15: C3 1.44, C9 1.39
N16: C3 1.42, H4 1.00, C20 1.46
C17: C8 1.38, C9 1.39, H25 1.09
C18: O1 1.20, C3 1.53, O5 1.34
C20: H7 1.09, C10 1.47, H13 1.09, N16 1.46
C22: H6 1.07, C9 1.38, C11 1.40
C23: H2 1.08, C8 1.40, C11 1.39

Double bond: O1=C18
Triple bond: C10#N12
Aromatic bonds: C8:C17, C8:C23, C9:C17, C9:C22, C11:C22, C11:C23

SMILES: N#CCN[C@@H](Oc1ccccc1)C(=O)O

Atoms in the order of the SMILES: N12, C10, C20, N16, C3, O15, C9, C17, C8, C23, C11, C22, C18, O1, O5


{"atoms": ["H", "C", "O", "C", "H", "C", "Si", "H", "H", "H", "C", "H", "H", "O", "H", "H", "H", "H", "H", "C", "H", "N"],
 "positions": [[2.74, -0.27, -0.24], [0.65, -1.27, 2.12], [-0.86, -1.16, -2.59], [0.59, 1.67, 1.27], [0.41, 2.37, 0.45], [1.73, -0.44, -0.63], [0.46, -0.09, 0.69], [-1.37, -1.43, -0.3], [-2.12, 2.14, -1.81], [-0.11, -1.09, 2.89], [-1.54, 0.45, -1.23], [1.63, -1.15, 2.59], [1.58, 0.2, -1.49], [-2.0, 1.7, -0.96], [-2.01, -0.14, 0.73], [-0.13, 1.89, 2.05], [1.59, 1.87, 1.67], [0.56, -2.3, 1.8], [1.67, -1.48, -0.97], [-1.27, -0.38, -0.03], [-0.83, -1.26, -3.54], [-1.36, 0.16, -2.46]]}

Bonds of each atom but hydrogen, with their lengths:
C2: Si7 1.86, H10 1.10, H12 1.09, H18 1.08
O3: H21 0.96, N22 1.42
C4: H5 1.09, Si7 1.86, H16 1.08, H17 1.10
C6: H1 1.10, Si7 1.86, H13 1.08, H19 1.10
Si7: C2 1.86, C4 1.86, C6 1.86, C20 1.90
C11: O14 1.36, C20 1.48, N22 1.28
O14: H9 0.96, C11 1.36
C20: Si7 1.90, H8 1.09, C11 1.48, H15 1.09
N22: O3 1.42, C11 1.28

Double bond: C11=N22

SMILES: C[Si](C)(C)C/C(O)=N\O

Atoms in the order of the SMILES: C2, Si7, C4, C6, C20, C11, O14, N22, O3


{"atoms": ["H", "H", "H", "H", "H", "C", "H", "H", "H", "C", "C", "H", "C", "C", "H", "C", "Cl", "H", "H", "H", "C"],
 "positions": [[-0.55, -3.58, -0.35], [1.18, -0.19, 1.83], [-1.67, 0.71, -0.58], [-1.54, 0.81, 1.91], [-1.38, -1.39, -1.1], [1.35, -0.31, 0.76], [1.95, -1.2, 0.61], [1.0, -2.9, 0.13], [1.95, 0.54, 0.44], [-0.44, -1.46, -0.57], [0.05, -0.36, 0.01], [0.94, 2.28, -0.5], [0.01, 1.96, -0.96], [0.18, -2.81, -0.56], [-1.66, 2.41, 1.18], [-1.02, 1.53, 1.28], [0.84, -3.22, -2.19], [-0.11, 1.83, 1.79], [-0.61, 2.85, -1.1], [0.24, 1.55, -1.95], [-0.72, 0.94, -0.09]]}

Bonds of each atom but hydrogen, with their lengths:
C6: H2 1.09, H7 1.08, H9 1.09, C11 1.50
C10: H5 1.08, C11 1.34, C14 1.49
C11: C6 1.50, C10 1.34, C21 1.51
C13: H12 1.09, H19 1.09, H20 1.10, C21 1.53
C14: H1 1.08, H8 1.08, C10 1.49, Cl17 1.81
C16: H4 1.09, H15 1.09, H18 1.09, C21 1.52
Cl17: C14 1.81
C21: H3 1.09, C11 1.51, C13 1.53, C16 1.52

Double bond: C10=C11

SMILES: C/C(=C\CCl)C(C)C

Atoms in the order of the SMILES: C6, C11, C10, C14, Cl17, C21, C16, C13


{"atoms": ["H", "H", "H", "C", "C", "C", "H", "H", "N", "H", "N", "H", "H", "C", "C", "C", "O", "H", "C", "H", "C", "S", "H", "C", "C", "H", "H", "C", "H", "C"],
 "positions": [[-0.57, -3.42, 1.48], [1.36, 1.09, 0.96], [1.51, -0.29, 2.79], [0.44, 2.4, -3.5], [0.67, 1.1, -1.04], [0.84, 0.41, 0.28], [0.44, -1.29, 3.78], [-1.68, 2.23, -3.22], [-0.43, -0.01, 0.85], [1.5, -0.46, 0.14], [0.23, 3.6, -5.79], [-2.75, -1.18, 0.81], [-2.86, 0.34, 1.7], [0.76, -1.08, 2.76], [1.71, 2.13, -2.97], [-0.42, -0.65, 1.94], [-1.57, -1.07, 2.51], [-3.57, -1.14, 2.39], [0.32, 3.07, -4.77], [2.59, 2.43, -3.52], [-0.59, 1.38, -1.58], [1.6, -2.52, 2.07], [-0.11, -3.83, 3.15], [-2.76, -0.74, 1.8], [1.81, 1.49, -1.75], [-1.47, 1.07, -1.03], [2.79, 1.28, -1.34], [0.25, -3.71, 2.13], [0.66, -4.66, 1.78], [-0.7, 2.02, -2.8]]}

Bonds of each atom but hydrogen, with their lengths:
C4: C15 1.40, C19 1.44, C30 1.39
C5: C6 1.50, C21 1.40, C25 1.40
C6: H2 1.09, C5 1.50, N9 1.45, H10 1.10
N9: C6 1.45, C16 1.26
N11: C19 1.15
C14: H3 1.09, H7 1.09, C16 1.50, S22 1.80
C15: C4 1.40, H20 1.08, C25 1.38
C16: N9 1.26, C14 1.50, O17 1.35
O17: C16 1.35, C24 1.42
C19: C4 1.44, N11 1.15
C21: C5 1.40, H26 1.08, C30 1.38
S22: C14 1.80, C28 1.80
C24: H12 1.08, H13 1.09, O17 1.42, H18 1.08
C25: C5 1.40, C15 1.38, H27 1.08
C28: H1 1.09, S22 1.80, H23 1.09, H29 1.09
C30: C4 1.39, H8 1.09, C21 1.38

Double bond: N9=C16
Triple bond: N11#C19
Aromatic bonds: C4:C15, C4:C30, C5:C21, C5:C25, C15:C25, C21:C30

SMILES: CO/C(CSC)=N/Cc1ccc(C#N)cc1

Atoms in the order of the SMILES: C24, O17, C16, C14, S22, C28, N9, C6, C5, C21, C30, C4, C19, N11, C15, C25